Isomers of C5H10ClP (computed, isolated molecules, 298.15 K, ±0.17 kcal/mol)

| isomer | relative enthalpy (kcal/mol) |
| --- | --- |
| CP(C)[C@@H]1C[C@H]1Cl | 0.0 |
| CP(C)[C@@H]1C[C@@H]1Cl | 1.1 |